Enthalpies of homolysis (calculated, gas phase, 298.15 K, ±0.02 eV)

COC(=O)c1csc(-c2ccccc2)n1:

bond: radicals formed | enthalpy of homolysis (eV)
- C-C: COC(=O)c1cs[c]n1 + [c]1ccccc1 | 5.200
- C-H: COC(=O)c1[c]sc(-c2ccccc2)n1 + [H] | 5.192
- C-H: COC(=O)c1csc(-c2cc[c]cc2)n1 + [H] | 4.902
- C-H: COC(=O)c1csc(-c2c[c]ccc2)n1 + [H] | 4.893
- C-H: COC(=O)c1csc(-c2[c]cccc2)n1 + [H] | 4.875
- C-C: CO[C]=O + [c]1csc(-c2ccccc2)n1 | 4.670
- C-O: C[O] + O=[C]c1csc(-c2ccccc2)n1 | 4.356
- C-H: [CH2]OC(=O)c1csc(-c2ccccc2)n1 + [H] | 4.298
- C-O: [CH3] + [O]C(=O)c1csc(-c2ccccc2)n1 | 3.814

COP(=O)(C=CCl)OC:

- C-H: COP(=O)([C]=CCl)OC + [H] | 4.820
- O-P: C[O] + CO[P](=O)C=CCl | 4.768
- C-H: COP(=O)(C=[C]Cl)OC + [H] | 4.750
- C-P: CO[P](=O)OC + [CH]=CCl | 4.474
- C-H: [CH2]OP(=O)(C=CCl)OC + [H] | 4.305
- C-Cl: [CH]=CP(=O)(OC)OC + [Cl] | 4.115
- C-O: [CH3] + COP([O])(=O)C=CCl | 3.956